**Electron affinities of radicals, calculated (isolated molecules, 298.15 K, from a machine-learned potential, ±0.5 kcal/mol)**

| radical | anion | electron affinity (kcal/mol) |
| --- | --- | --- |
| [NH]C1CCC(Cl)CC1 | [NH-]C1CCC(Cl)CC1 | 26.2 |
| [CH2]C(=O)NC1CCC(Cl)CC1 | [CH2-]C(=O)NC1CCC(Cl)CC1 | 39.9 |
| CC(=O)[N]C1CCC(Cl)CC1 | CC(=O)[N-]C1CCC(Cl)CC1 | 67.8 |